Calculated tautomeric equilibria (isolated molecules, 298.15 K, ±0.019 eV):

| tautomer A | tautomer B | ΔH (A to B) (eV) | ΔG (A to B) (eV) |
| --- | --- | --- | --- |
| C=COCC=COC(C)=O | C=COCC=COC(=C)O | 1.109 | 1.162 |
| C=CC1CC(C(C)(C)C)OC1=O | C=CC1=C(O)OC(C(C)(C)C)C1 | 0.752 | 0.741 |
| N#Cc1cc(CN)n[nH]1 | N#Cc1cc(CN)[nH]n1 | -0.104 | -0.087 |
| C=C(O)CCC(C)=O | C=C(O)CCC(=C)O | 0.587 | 0.609 |
| C=C(O)CCC(C)=O | CC(=O)CCC(C)=O | -0.510 | -0.530 |
| C=C(O)CCC(C)=O | C=C(O)CC=C(C)O | 0.475 | 0.493 |
| C=C(O)CCC(C)=O | CC(O)=CC=C(C)O | 0.337 | 0.345 |
| C=CC=C(CC(=O)O)C(=O)C(F)(F)F | CC=CC(=CC(=O)O)C(=O)C(F)(F)F | 0.058 | 0.060 |
| C=CC=C(CC(=O)O)C(=O)C(F)(F)F | C=CC=C(C=C(O)O)C(=O)C(F)(F)F | 0.771 | 0.802 |
| CC(C)(CN)C[N+](=O)[O-] | CC(C)(C=[N+]([O-])O)CN | 0.594 | 0.563 |
| CC(=O)OC1CCCC1C(F)(F)F | C=C(O)OC1CCCC1C(F)(F)F | 1.125 | 1.167 |
| CC(=O)Oc1ccc(C=O)cn1 | C=C(O)Oc1ccc(C=O)cn1 | 0.870 | 0.926 |